**Geometry and vibrations, computed (gas phase, Å, at the energy minimum)**

**CO/C(Cc1ccc(F)cc1)=N/CC(C)=O, C12H14FNO2**

30
C12H14FNO2
H 1.8114 -0.2064 -1.7205
F 1.4450 1.0334 4.2303
H -1.1877 -0.5035 1.0992
C 0.7677 1.9334 2.1713
H -2.8086 1.0118 -1.5556
C 1.9178 -0.2548 0.8943
H -2.4189 0.6763 -3.2466
O -0.8685 1.4773 -2.1235
H 2.3556 -1.1162 0.4077
H -0.6644 -2.8010 -1.8203
C 1.9752 -0.1629 2.2821
H -1.6689 -1.9947 1.9463
H 0.2224 2.5892 0.2072
H 0.8270 -1.9739 -1.4180
C 1.1717 0.5992 -1.3660
H -2.5748 2.3709 -2.6950
C 1.2905 0.7289 0.1350
H 2.4492 -0.9268 2.8797
C -0.2636 0.3317 -1.7494
H -2.4551 -1.4995 0.4106
C -0.2538 -1.9594 -1.2589
N -0.9162 -0.7542 -1.7029
C -0.4803 -2.3000 0.2129
C 0.7175 1.8225 0.7883
O 0.1798 -3.1817 0.7162
C 1.3969 0.9323 2.8921
H 0.3325 2.7744 2.6902
C -1.5234 -1.5350 0.9738
C -2.2599 1.3692 -2.4240
H 1.4837 1.5192 -1.8563

Harmonic vibrations (cm^-1): 30, 49, 58, 62, 74, 98, 147, 164, 187, 211, 232, 250, 317, 348, 380, 418, 424, 432, 459, 474, 505, 527, 530, 624, 646, 700, 729, 780, 798, 826, 834, 852, 872, 887, 936, 965, 980, 1004, 1035, 1052, 1086, 1113, 1122, 1179, 1183, 1185, 1222, 1229, 1247, 1261, 1268, 1299, 1322, 1335, 1342, 1357, 1393, 1450, 1464, 1471, 1476, 1479, 1490, 1500, 1508, 1552, 1643, 1658, 1727, 1769, 3033, 3041, 3058, 3075, 3079, 3113, 3130, 3137, 3164, 3170, 3185, 3186, 3215, 3219
Zero-point energy: 151.6 kcal/mol
Entropy at 298.15 K (vibrations below 60 cm^-1 counted as 60): 529.5 J/(mol K)
Rotational constants (GHz): 0.718, 0.403, 0.314

**CO/C(C[Si](C)(C)C)=N\CC1CC1, C10H21NOSi**

34
C10H21NOSi
H -2.0667 -0.1983 0.7778
H -0.3624 -0.5375 2.6115
H -0.2198 0.7024 -2.3525
H 0.8261 -2.9990 -0.5860
H -3.1483 -1.3205 -0.0606
C 1.0135 0.7344 -0.6135
H -0.6990 -3.4078 0.1944
Si -0.9147 -1.3147 -1.0999
C -1.5368 -2.1462 -2.6602
H -0.7190 -2.5961 -3.2259
H -1.3762 1.6250 1.9425
C -2.3664 -0.5715 -0.1991
C 0.5989 1.4274 2.9060
H 0.3286 -2.1363 0.8722
H 2.3346 0.9366 1.7518
H 3.2649 2.4272 -2.2638
N 0.6253 0.6476 0.5905
H 1.1313 1.9268 3.7048
H 2.8003 0.7856 -2.7425
H -2.2477 -2.9389 -2.4211
O 2.0984 1.5063 -0.9176
H 1.5421 2.4225 1.2619
C 2.4530 1.7074 -2.2783
C -0.2735 0.2780 3.3130
C 0.3086 -0.0064 -1.7061
H -2.7995 0.2570 -0.7624
H -1.3389 2.2034 3.6749
C -0.0310 -2.5813 -0.0543
H 1.6220 2.1132 -2.8528
H -0.3029 0.0050 4.3568
H 1.0359 -0.5064 -2.3527
C -0.8911 1.5915 2.9069
H -2.0443 -1.4361 -3.3158
C 1.3546 1.3997 1.6005

Harmonic vibrations (cm^-1): 33, 41, 59, 70, 86, 114, 132, 140, 148, 165, 183, 188, 192, 198, 222, 232, 232, 250, 305, 343, 460, 530, 570, 606, 631, 679, 693, 700, 722, 722, 782, 786, 806, 814, 819, 846, 863, 879, 880, 884, 1002, 1037, 1050, 1055, 1082, 1128, 1139, 1143, 1154, 1169, 1178, 1205, 1223, 1235, 1272, 1283, 1284, 1292, 1307, 1393, 1413, 1440, 1454, 1457, 1462, 1465, 1466, 1473, 1481, 1484, 1486, 1509, 1513, 1514, 1729, 3008, 3016, 3022, 3027, 3030, 3043, 3046, 3060, 3102, 3103, 3104, 3106, 3118, 3130, 3142, 3144, 3148, 3155, 3159, 3232, 3244
Zero-point energy: 184.6 kcal/mol
Entropy at 298.15 K (vibrations below 60 cm^-1 counted as 60): 566.4 J/(mol K)
Rotational constants (GHz): 0.748, 0.522, 0.354

**C=CO[C@@H](/C=C/C=O)c1ccc(C(F)(F)F)cc1, C13H11F3O2**

29
C13H11F3O2
H -1.3934 -1.0260 4.3382
C -0.2280 0.0050 -0.1910
H 0.3885 -2.8821 -3.1315
C 0.0943 -2.4047 -2.2111
C 0.6324 3.9430 -1.6203
H -1.4277 -1.7647 -0.1666
C -1.2195 0.7562 -0.8129
H -2.2067 0.3342 -0.9547
F 1.6002 4.5429 -0.9207
C 1.3195 1.8307 -0.4680
C -0.1710 -1.9359 2.7779
O 0.5344 -2.2800 0.1665
C -0.9500 2.0429 -1.2628
F 1.0468 3.8932 -2.8948
F -0.4379 4.7442 -1.5928
H 2.3031 2.2554 -0.3320
H 1.8096 -0.0363 0.4709
H -0.6973 -1.6744 -2.2496
C 0.7460 -2.7368 -1.0981
C -0.5387 -1.3787 0.3466
C -0.5563 -1.7309 4.1800
C -0.8311 -1.2901 1.8132
C 0.3212 2.5756 -1.0882
H 1.5554 -3.4516 -1.0982
O -0.0188 -2.2759 5.1172
C 1.0418 0.5489 -0.0157
H 0.6441 -2.6130 2.5672
H -1.6407 -0.6168 2.0774
H -1.7202 2.6260 -1.7461

Harmonic vibrations (cm^-1): 6, 28, 32, 50, 96, 98, 126, 131, 150, 176, 219, 233, 260, 283, 296, 334, 402, 411, 420, 446, 517, 562, 584, 599, 613, 641, 666, 680, 709, 761, 764, 810, 843, 853, 859, 887, 972, 978, 988, 995, 996, 1007, 1021, 1037, 1090, 1110, 1128, 1149, 1180, 1201, 1208, 1217, 1235, 1258, 1292, 1320, 1338, 1347, 1358, 1361, 1377, 1419, 1448, 1450, 1557, 1633, 1668, 1679, 1697, 1755, 2920, 3003, 3149, 3171, 3183, 3196, 3210, 3214, 3214, 3215, 3277
Zero-point energy: 134.0 kcal/mol
Entropy at 298.15 K (vibrations below 60 cm^-1 counted as 60): 553.4 J/(mol K)
Rotational constants (GHz): 0.666, 0.192, 0.165

**C[Si](C)(C)[C@@H]1COC(=O)[C@H]1C(F)F, C8H14F2O2Si**

27
C8H14F2O2Si
C -0.4101 1.5904 1.9456
H 1.4840 1.9735 -0.6645
H -1.1715 1.0849 2.5415
H -1.4222 -0.8684 0.3498
H 2.6501 1.7207 0.6296
H 0.6815 -1.3689 2.7916
C 0.1429 -2.0167 -0.5316
C -1.0482 -1.3619 -2.3670
H 2.0609 -1.5588 1.7072
C 1.9279 1.2178 -0.0148
H 2.0587 -0.2810 2.9167
O -0.5198 -2.4318 -1.7439
H -2.2364 1.0070 -2.6860
F -2.9877 0.4373 -0.9373
F -1.5487 2.0686 -1.1404
Si 0.6246 0.3588 1.0101
H 0.2119 2.1727 2.6271
C 1.4295 -0.8259 2.2114
H -0.9149 2.2809 1.2715
H 1.2111 -1.9458 -0.7484
H 0.0995 0.3692 -1.9830
C -0.7764 -0.1126 -1.5374
H -0.0190 -2.7932 0.2094
C -1.9185 0.8620 -1.6560
O -1.6233 -1.4249 -3.4143
H 2.4822 0.5155 -0.6403
C -0.4681 -0.6696 -0.1466

Harmonic vibrations (cm^-1): 30, 45, 84, 106, 121, 142, 151, 170, 178, 188, 200, 202, 214, 222, 283, 327, 355, 437, 533, 560, 608, 642, 680, 688, 702, 706, 730, 761, 767, 816, 864, 868, 881, 912, 942, 998, 1052, 1056, 1088, 1133, 1185, 1201, 1205, 1245, 1290, 1293, 1295, 1300, 1308, 1366, 1403, 1411, 1425, 1458, 1461, 1463, 1471, 1474, 1480, 1527, 1843, 3026, 3027, 3033, 3036, 3042, 3052, 3107, 3108, 3110, 3111, 3113, 3127, 3133, 3141
Zero-point energy: 134.0 kcal/mol
Entropy at 298.15 K (vibrations below 60 cm^-1 counted as 60): 518.1 J/(mol K)
Rotational constants (GHz): 0.929, 0.564, 0.427

**CC(=O)[C@@](N)(O)CC(N)=O, C5H10N2O3**

20
C5H10N2O3
C 0.9030 -0.5202 -1.5536
C -0.4196 0.1037 -1.1443
C 0.0807 -0.3278 1.3147
H -2.1798 1.6187 -0.0852
O 0.9484 0.0259 2.0858
O 1.0133 -1.7194 -1.7381
N -1.7807 1.0158 0.6234
H 1.8396 1.2668 -1.3022
C -0.5309 -1.6913 1.3274
H -1.6108 -1.6188 1.2236
H -0.2594 -2.2031 2.2450
H 2.8408 -0.0346 -1.8582
N 1.9255 0.3552 -1.7189
H -1.1807 -0.6662 -1.2212
O 0.4517 1.8056 0.2970
H -0.6685 0.9184 -1.8272
H -1.7890 1.5362 1.4922
C -0.4179 0.6917 0.2676
H -0.1461 -2.2475 0.4698
H 0.9807 1.6910 1.1025

Harmonic vibrations (cm^-1): 38, 69, 107, 163, 186, 235, 257, 287, 336, 370, 407, 448, 457, 490, 528, 564, 608, 625, 646, 686, 767, 864, 906, 919, 984, 1014, 1052, 1080, 1152, 1171, 1207, 1268, 1277, 1335, 1393, 1403, 1462, 1473, 1483, 1492, 1631, 1668, 1761, 1767, 3044, 3060, 3128, 3154, 3171, 3496, 3570, 3581, 3657, 3709
Zero-point energy: 102.4 kcal/mol
Entropy at 298.15 K (vibrations below 60 cm^-1 counted as 60): 425.1 J/(mol K)
Rotational constants (GHz): 1.729, 1.129, 0.999